**Conformers (calculated, gas phase, atoms numbered as in the SMILES, hydrogens last, ±0.1 kcal/mol)**

**CSc1nc2c(/C=N/O)c(S(=O)(=O)NC3CCCCC3)ncc2[nH]1**

conformer: shape | ΔE (kcal/mol)
- 1: C1-S2-C3-N4 0°; C5-C6-C7-N8 -27°; C7-N8-O9-H29 178°; C6-C10-S11-O12 43°; C10-S11-N14-C15 -66°; N14 on C15 axial | 0.00
- 2: C1-S2-C3-N4 1°; C5-C6-C7-N8 -29°; C7-N8-O9-H29 178°; C6-C10-S11-O12 34°; C10-S11-N14-C15 -81°; N14 on C15 axial | 0.63
- 3: C1-S2-C3-N4 1°; C5-C6-C7-N8 -142°; C7-N8-O9-H29 178°; C6-C10-S11-O12 172°; C10-S11-N14-C15 -153°; N14 on C15 axial; hydrogen bond N14-H···N8 2.07 Å | 2.34
- 4: C1-S2-C3-N4 -1°; C5-C6-C7-N8 36°; C7-N8-O9-H29 -178°; C6-C10-S11-O12 111°; C10-S11-N14-C15 160°; N14 on C15 axial | 3.63

**CSc1nc2c(/C=N\O)c(S(=O)(=O)NC3CCCCC3)ncc2[nH]1**

- 1: C1-S2-C3-N4 -2°; C5-C6-C7-N8 63°; C7-N8-O9-H29 177°; C6-C10-S11-O12 93°; C10-S11-N14-C15 65°; N14 on C15 axial | 0.00
- 2: C1-S2-C3-N4 1°; C5-C6-C7-N8 76°; C7-N8-O9-H29 -176°; C6-C10-S11-O12 -40°; C10-S11-N14-C15 49°; N14 on C15 axial | 0.80
- 3: C1-S2-C3-N4 -3°; C5-C6-C7-N8 119°; C7-N8-O9-H29 172°; C6-C10-S11-O12 -19°; C10-S11-N14-C15 71°; N14 on C15 equatorial | 0.95
- 4: C1-S2-C3-N4 2°; C5-C6-C7-N8 -118°; C7-N8-O9-H29 -172°; C6-C10-S11-O12 21°; C10-S11-N14-C15 80°; N14 on C15 axial | 2.70

**CN(C)[C@@H]1CS[C@@H](CCc2ccncc2)[C@@H]2NCC[C@H]21**

- 1: C1-N2-C4-C5 59°; S6-C7-C8-C9 -63°; C7-C8-C9-C10 -178°; C8-C9-C10-C11 95°; N2 on C4 equatorial; C8 on C7 equatorial; N17 on C16 equatorial; C19 on C20 equatorial | 0.00
- 2: C1-N2-C4-C5 -150°; S6-C7-C8-C9 -62°; C7-C8-C9-C10 -58°; C8-C9-C10-C11 -73°; N2 on C4 equatorial; C8 on C7 equatorial; N17 on C16 equatorial; C19 on C20 equatorial | 0.45
- 3: C1-N2-C4-C5 -152°; S6-C7-C8-C9 -65°; C7-C8-C9-C10 -59°; C8-C9-C10-C11 103°; N2 on C4 equatorial; C8 on C7 equatorial; N17 on C16 equatorial; C19 on C20 equatorial | 0.71
- 4: C1-N2-C4-C5 59°; S6-C7-C8-C9 50°; C7-C8-C9-C10 61°; C8-C9-C10-C11 59°; N2 on C4 equatorial; C8 on C7 equatorial; N17 on C16 equatorial; C19 on C20 equatorial | 1.10
- 5: C1-N2-C4-C5 -150°; S6-C7-C8-C9 -63°; C7-C8-C9-C10 -176°; C8-C9-C10-C11 84°; N2 on C4 equatorial; C8 on C7 equatorial; N17 on C16 equatorial; C19 on C20 equatorial | 1.23

**CC(=O)NCCCC(=O)O**

- 1: C1-C2-N4-C5 -178°; C2-N4-C5-C6 -167°; N4-C5-C6-C7 62°; C5-C6-C7-C8 -85°; C6-C7-C8-O9 -1°; hydrogen bond N4-H···O9 2.10 Å | 0.00
- 2: C1-C2-N4-C5 178°; C2-N4-C5-C6 -78°; N4-C5-C6-C7 178°; C5-C6-C7-C8 70°; C6-C7-C8-O9 6° | 0.45
- 3: C1-C2-N4-C5 -176°; C2-N4-C5-C6 80°; N4-C5-C6-C7 70°; C5-C6-C7-C8 -64°; C6-C7-C8-O9 104° | 0.51
- 4: C1-C2-N4-C5 -175°; C2-N4-C5-C6 -77°; N4-C5-C6-C7 -57°; C5-C6-C7-C8 -67°; C6-C7-C8-O9 -6° | 0.71
- 5: C1-C2-N4-C5 -179°; C2-N4-C5-C6 76°; N4-C5-C6-C7 -178°; C5-C6-C7-C8 -68°; C6-C7-C8-O9 85° | 2.02

**C=C(CO/C=C/S)CC(C)=O**

- 1: C1-C2-C3-O4 135°; C2-C3-O4-C5 179°; C3-O4-C5-C6 1°; C5-C6-S7-H18 114°; C1-C2-C8-C9 121° | 0.00
- 2: C1-C2-C3-O4 5°; C2-C3-O4-C5 83°; C3-O4-C5-C6 -6°; C5-C6-S7-H18 -2°; C1-C2-C8-C9 -107° | 1.96
- 3: C1-C2-C3-O4 131°; C2-C3-O4-C5 177°; C3-O4-C5-C6 0°; C5-C6-S7-H18 0°; C1-C2-C8-C9 119° | 2.03
- 4: C1-C2-C3-O4 131°; C2-C3-O4-C5 179°; C3-O4-C5-C6 0°; C5-C6-S7-H18 -4°; C1-C2-C8-C9 116° | 2.03

**C=C(CO/C=C\S)CC(C)=O**

- 1: C1-C2-C3-O4 135°; C2-C3-O4-C5 97°; C3-O4-C5-C6 -149°; C5-C6-S7-H18 -6°; C1-C2-C8-C9 119° | 0.00
- 2: C1-C2-C3-O4 138°; C2-C3-O4-C5 -67°; C3-O4-C5-C6 150°; C5-C6-S7-H18 -166°; C1-C2-C8-C9 124° | 0.54
- 3: C1-C2-C3-O4 143°; C2-C3-O4-C5 142°; C3-O4-C5-C6 -176°; C5-C6-S7-H18 -10°; C1-C2-C8-C9 135° | 0.76
- 4: C1-C2-C3-O4 123°; C2-C3-O4-C5 -68°; C3-O4-C5-C6 155°; C5-C6-S7-H18 5°; C1-C2-C8-C9 -33° | 0.96